# Reaction energies (calculated, gas phase, 298.15 K, ±0.019 to 0.05 eV)

reaction: type | ΔH (eV) | ΔG (eV) | log10 K
NN1CC(C=O)CC1=O + hydrogen cyanide, C#N → N#CC(O)C1CC(=O)N(N)C1: addition of hydrogen cyanide to the carbonyl group | -0.591 | -0.115 | 1.9
NN1CC(C=O)CC1=O + methane, C → formaldehyde, C=O + CC1CC(=O)N(N)C1: exchange of groups with methane | 0.393 | 0.345 | -5.8
CCCC(=O)Cl + water, O → CCCC(=O)O + hydrogen chloride, Cl: hydrolysis of the acyl chloride | -0.392 | -0.343 | 5.8
CCCC(=O)Cl + chlorine, ClCl → O=C(Cl)CCCCl + hydrogen chloride, Cl: chlorination of a saturated carbon | -1.247 | -1.204 | 20.4
CCC1C(=O)OCC1c1ccc([N+](=O)[O-])cc1 + nitric acid, O[N+](=O)[O-] → CCC1C(=O)OCC1c1ccc([N+](=O)[O-])c([N+](=O)[O-])c1 + water, O: nitration of the aromatic ring with nitric acid | -0.803 | -0.730 | 12.3
CCC1C(=O)OCC1c1ccc([N+](=O)[O-])cc1 + chlorine, ClCl → CCC1C(=O)OC(Cl)C1c1ccc([N+](=O)[O-])cc1 + hydrogen chloride, Cl: chlorination of a saturated carbon | -1.333 | -1.295 | 21.9
C=CC1CCCC(C=C)N1 + water, O → C=CC1CCCC(C(C)O)N1: addition of water to the C=C bond | -0.583 | -0.063 | 1.1
C=CC1CCCC(C=C)N1 + 1,3-butadiene, C=CC=C → C=CC1CCCC(C2CC=CCC2)N1: Diels-Alder reaction with 1,3-butadiene | -1.688 | -1.034 | 17.5
COc1nc(C(C)(C)C)co1 + chlorine, ClCl → COc1nc(C(C)(C)CCl)co1 + hydrogen chloride, Cl: chlorination of a saturated carbon | -1.240 | -1.214 | 20.5
COc1nc(C(C)(C)C)co1 + chlorine, ClCl → COc1nc(C(C)(C)C)c(Cl)o1 + hydrogen chloride, Cl: chlorination of the aromatic ring | -1.015 | -0.989 | 16.7
CC(C)CCBr → C=CC(C)C + hydrogen bromide, Br: loss of hydrogen bromide | 0.742 | 0.273 | -4.6
CC(C)CCBr + hydrogen chloride, Cl → CC(C)CCCl + hydrogen bromide, Br: exchange of bromine for chlorine | 0.096 | 0.092 | -1.6
CS(=O)(=O)CC=Cc1cccc(C(F)(F)F)c1 + water, O → CS(=O)(=O)CCC(O)c1cccc(C(F)(F)F)c1: addition of water to the C=C bond | -0.374 | 0.169 | -2.9
CS(=O)(=O)CC=Cc1cccc(C(F)(F)F)c1 + chlorine, ClCl → O=S(=O)(CCl)CC=Cc1cccc(C(F)(F)F)c1 + hydrogen chloride, Cl: chlorination of a saturated carbon | -1.018 | -0.972 | 16.4
NS(=O)(=O)c1ccon1 + chlorine, ClCl → NS(=O)(=O)c1nocc1Cl + hydrogen chloride, Cl: chlorination of the aromatic ring | -0.961 | -0.933 | 15.8
NS(=O)(=O)c1ccon1 + chlorine, ClCl → NS(=O)(=O)c1cc(Cl)on1 + hydrogen chloride, Cl: chlorination of the aromatic ring | -1.093 | -1.071 | 18.1
CC(=O)c1cccc(C=CCCO)c1 + 1,3-butadiene, C=CC=C → CC(=O)c1cccc(C2CC=CCC2CCO)c1: Diels-Alder reaction with 1,3-butadiene | -1.572 | -0.908 | 15.3
CC(=O)c1cccc(C=CCCO)c1 + hydrogen bromide, Br → CC(=O)c1cccc(CC(Br)CCO)c1: addition of hydrogen bromide to the C=C bond | -0.598 | -0.090 | 1.5
C#CC1NCCCN1 + methane, C → acetylene, C#C + CC1NCCCN1: exchange of groups with methane | 0.100 | 0.107 | -1.8
C#CC1NCCCN1 + chlorine, ClCl → C#CC1NCCC(Cl)N1 + hydrogen chloride, Cl: chlorination of a saturated carbon | -1.559 | -1.536 | 26.0